One bond to hydrogen stretched or pressed: calculated positions (Å) and forces (eV/Å, ±0.009); atoms in the order of the SMILES, hydrogens last

molecule                  bond    relaxed length (Å)  length (Å)  force on H, away from its neighbour (eV/Å)  energy above the relaxed shape (eV)
C=C[C@@H](Br)O/C=C\N(C)C  C1–H11  1.08                0.99        3.93                                        0.16
CC(C)/C=C/C=C\C=C/N       C3–H15  1.09                1.20        -2.63                                       0.16

C=C[C@@H](Br)O/C=C\N(C)C

C1: at (1.60, 1.76, 2.56); force (3.55, 1.23, -0.21)
C2: at (2.24, 1.87, 1.40); force (0.08, 0.03, -0.01)
C3: at (1.63, 1.52, 0.09); force (0.03, 0.00, 0.03)
Br4: at (2.81, 0.14, -0.77); force (0.00, -0.01, -0.01)
O5: at (0.35, 1.05, 0.24); force (-0.02, 0.01, 0.02)
C6: at (-0.38, 1.02, -0.93); force (-0.02, -0.04, 0.00)
C7: at (-1.24, 0.04, -1.25); force (0.01, 0.03, 0.01)
N8: at (-1.60, -1.12, -0.59); force (0.01, -0.01, 0.02)
C9: at (-0.72, -1.61, 0.47); force (0.01, 0.01, -0.03)
C10: at (-2.07, -2.18, -1.46); force (-0.04, 0.00, -0.02)
H11: at (0.66, 1.44, 2.61); force (-3.71, -1.28, 0.18)
H12: at (2.09, 2.03, 3.48); force (0.06, 0.02, 0.00)
H13: at (3.26, 2.22, 1.35); force (0.01, 0.00, -0.01)
H14: at (1.69, 2.34, -0.63); force (0.00, 0.01, 0.00)
H15: at (-0.28, 1.88, -1.57); force (0.00, 0.01, 0.00)
H16: at (-1.79, 0.21, -2.17); force (0.00, 0.00, -0.01)
H17: at (-1.18, -2.49, 0.90); force (0.00, 0.00, 0.01)
H18: at (-0.61, -0.86, 1.24); force (0.00, 0.01, 0.01)
H19: at (0.27, -1.88, 0.09); force (-0.01, 0.00, 0.01)
H20: at (-1.26, -2.66, -2.01); force (0.01, -0.01, 0.00)
H21: at (-2.78, -1.77, -2.18); force (0.02, -0.01, 0.01)
H22: at (-2.58, -2.93, -0.86); force (0.01, 0.01, 0.00)

CC(C)/C=C/C=C\C=C/N

C1: at (-0.47, 3.49, -1.09); force (-0.04, -0.02, 0.01)
C2: at (-0.30, 2.06, -1.60); force (-0.10, 0.08, -0.07)
C3: at (0.31, 2.06, -3.00); force (-1.35, 1.23, -1.44)
C4: at (0.55, 1.26, -0.66); force (0.04, 0.00, -0.02)
C5: at (0.14, 0.16, 0.00); force (0.01, -0.02, 0.01)
C6: at (0.99, -0.60, 0.89); force (-0.02, 0.02, 0.00)
C7: at (0.64, -1.70, 1.58); force (0.01, 0.01, -0.02)
C8: at (-0.66, -2.33, 1.58); force (-0.02, 0.03, -0.01)
C9: at (-0.95, -3.48, 2.22); force (0.01, -0.05, 0.03)
N10: at (-0.08, -4.24, 3.00); force (0.01, 0.03, -0.02)
H11: at (-1.08, 4.07, -1.78); force (0.01, -0.01, 0.01)
H12: at (-0.93, 3.50, -0.11); force (0.01, 0.00, 0.00)
H13: at (0.51, 3.98, -1.01); force (0.02, 0.01, 0.00)
H14: at (-1.29, 1.59, -1.65); force (0.02, 0.01, 0.00)
H15: at (-0.37, 2.70, -3.76); force (1.49, -1.41, 1.64)
H16: at (1.31, 2.50, -2.98); force (-0.04, 0.06, -0.06)
H17: at (0.40, 1.05, -3.39); force (-0.06, 0.05, -0.07)
H18: at (1.57, 1.60, -0.52); force (0.00, 0.00, 0.00)
H19: at (-0.88, -0.18, -0.15); force (-0.01, 0.00, 0.00)
H20: at (2.01, -0.23, 1.01); force (0.00, 0.00, 0.00)
H21: at (1.40, -2.15, 2.21); force (0.01, -0.01, 0.01)
H22: at (-1.47, -1.86, 1.05); force (0.00, -0.01, 0.00)
H23: at (-1.96, -3.87, 2.19); force (0.00, 0.00, 0.00)
H24: at (-0.33, -5.21, 3.08); force (0.00, -0.01, 0.00)
H25: at (0.90, -4.12, 2.80); force (-0.02, 0.00, 0.01)